# Bonds broken and formed (calculated, isolated molecules, 298.15 K, bond dissociation enthalpies in kJ/mol, machine-learned potential, ±2 kJ/mol)

O=[N+]([O-])CC=CCl + OO → O + O=[N+]([O-])CC(O)=CCl
Broken: H-C in O=[N+]([O-])CC=CCl 466.7, O-O in OO 209.5
Formed: H-O in O 496.4, C-O in O=[N+]([O-])CC(O)=CCl 469.8
ΔH = 676.2 - 966.2 = -290.0 kJ/mol